Bond strengths of CNC1CCC(OC)C1 (calculated, gas phase, 298.15 K, ±2 kJ/mol)

| bond | radicals formed | bond dissociation enthalpy (kJ/mol) |
| --- | --- | --- |
| C-H | CNC1[CH]C(OC)CC1 + [H] (hydrogen atom) | 415.5 |
| C-H | CNC1C[CH]C(OC)C1 + [H] (hydrogen atom) | 407.2 |
| C-H | CNC1[CH]CC(OC)C1 + [H] (hydrogen atom) | 403.9 |
| C-H | [CH2]OC1CCC(NC)C1 + [H] (hydrogen atom) | 399.7 |
| N-H | C[N]C1CCC(OC)C1 + [H] (hydrogen atom) | 395.5 |
| C-H | CNC1CC[C](OC)C1 + [H] (hydrogen atom) | 394.2 |
| C-H | [CH2]NC1CCC(OC)C1 + [H] (hydrogen atom) | 388.9 |
| C-H | CN[C]1CCC(OC)C1 + [H] (hydrogen atom) | 378.4 |
| C-O | CNC1C[CH]CC1 + C[O] (methoxy radical) | 352.5 |
| C-O | CNC1CCC([O])C1 + [CH3] (methyl radical) | 346.2 |
| C-N | [CH3] (methyl radical) + COC1CCC([NH])C1 | 341.8 |
| C-N | C[NH] + COC1C[CH]CC1 | 338.0 |